Molecules in contact (calculated, isolated molecules, best geometry found, against the relaxed molecules far apart, ±0.004 eV):

pair: interaction energy (eV); closest contact
CC(=O)[C@@H]1C=N1 with F: -0.450; O···H 1.67 Å

13
CC(=O)[C@@H]1C=N1 and F, interaction energy -0.450 eV
C 0.39 1.65 -0.33
C -0.11 0.26 -0.56
O -0.76 -0.03 -1.56
C 0.19 -0.78 0.45
C 0.35 -0.43 1.86
N 1.47 -0.55 1.32
H -0.07 2.07 0.56
H 0.15 2.26 -1.19
H 1.47 1.63 -0.16
H -0.03 -1.80 0.17
H -0.10 -0.20 2.81
F -1.61 -2.49 -1.65
H -1.34 -1.59 -1.71